## Molecules in contact, calculated (isolated molecules, best geometry found, against the relaxed molecules far apart, ±0.1 kcal/mol)

pair: interaction energy (kcal/mol) | closest contact
C[C@@](N)(Cl)C#N with c1cc[nH]c1 (pyrrole): -8.6 | H···C 2.48 Å